**Geometry (calculated, gas phase, Å, at the energy minimum)**

C(=N/c1nnn[nH]1)/[C@H]1Cc2csnc2C1, C8H8N6S

23
C8H8N6S
C 2.333 0.047 -1.033
N -3.710 1.710 2.049
N 3.540 0.401 -1.406
H 3.675 -1.324 1.694
H 0.416 -0.814 1.467
N -2.541 1.443 2.526
H 0.890 1.243 -2.134
C 3.412 -0.842 0.767
C 0.751 -0.980 0.447
N -2.460 -0.340 -0.488
C 0.025 0.004 -0.525
C 2.191 -0.657 0.187
H -0.124 0.931 0.025
N -1.831 0.655 1.676
H -1.263 -1.206 -1.832
H -4.608 1.116 0.300
C -2.620 0.444 0.640
N -3.780 1.080 0.869
C -1.291 -0.537 -0.973
H 0.864 -0.484 -2.492
S 4.592 -0.127 -0.246
H 0.536 -2.019 0.181
C 1.004 0.254 -1.696

Rotational constants (GHz): 1.615, 0.242, 0.225

C(=N\c1nnn[nH]1)/[C@H]1Cc2csnc2C1, C8H8N6S

23
C8H8N6S
H 0.409 -0.380 2.567
C -0.131 -2.927 -1.285
H 2.155 0.317 0.534
C -0.469 -1.769 1.114
C 1.721 -0.637 0.815
C 0.146 -2.147 -0.200
N -0.507 3.181 -1.489
H -0.301 -2.545 1.862
H 2.411 -1.155 1.484
C -0.785 2.483 -0.379
N 2.067 -1.738 -1.468
N -1.436 4.135 -1.646
H -1.401 0.887 1.410
H -1.541 -1.581 1.067
C 0.340 -0.482 1.483
S 1.174 -2.786 -2.382
C 1.397 -1.503 -0.365
N -2.244 4.012 -0.645
C -0.421 0.698 0.968
N -1.869 2.991 0.167
H 0.246 3.060 -2.143
H -0.989 -3.546 -1.495
N 0.028 1.434 0.026

Rotational constants (GHz): 1.103, 0.290, 0.261

Nc1nc2ccncc2cc1NC(=O)[C@H]1C[C@H]2CCNC[C@@H]2C1, C17H21N5O

44
C17H21N5O
C -4.490 -1.030 -2.468
H -6.607 -0.622 -2.541
N -4.955 -2.451 -4.868
C 2.518 0.578 -0.072
C 4.177 1.977 1.397
C 2.705 0.845 3.670
N -2.922 0.351 0.392
H -2.063 0.877 0.478
C -1.954 -0.951 -1.420
C 1.391 -0.417 0.290
H 3.254 -0.081 3.869
C 2.145 0.801 2.258
C -3.079 -0.289 -0.807
H -2.955 -2.888 -4.877
H 1.645 -1.423 -0.049
H 5.332 1.153 3.013
H 1.567 1.717 2.083
H 3.869 -0.133 1.435
H 3.104 2.830 3.838
C -5.953 -1.814 -4.199
H -3.753 0.854 0.658
H -1.328 -2.137 -3.068
H -0.236 -1.931 -0.840
C 4.679 2.014 2.846
H 2.068 1.524 -0.375
O -0.330 1.151 -0.290
H 3.611 2.887 1.177
H -6.933 -1.891 -4.650
N -0.688 -1.034 -0.791
H 0.263 -0.332 2.197
C 0.064 -0.006 -0.304
C 1.294 -0.394 1.849
H 1.915 0.920 4.417
C -3.449 -1.690 -3.150
H 5.277 2.907 3.025
N -4.290 -0.332 -1.322
C 3.275 0.770 1.235
H 3.139 0.215 -0.890
C -5.780 -1.113 -3.033
H 5.025 1.943 0.710
C -2.155 -1.630 -2.586
N 3.628 1.964 3.860
C -3.752 -2.379 -4.345
H 1.726 -1.312 2.253

Rotational constants (GHz): 1.052, 0.090, 0.086

CN(C)CSCN(C)C, C6H16N2S

25
C6H16N2S
C -0.300 0.461 -1.236
H 0.409 1.324 1.817
H -3.153 -1.226 -1.625
N -1.661 0.060 -0.947
H 3.356 -0.593 0.686
C 2.918 -0.867 1.656
C -2.147 -0.919 -1.904
S 0.922 -0.839 -0.931
H -0.158 0.742 -2.291
H 2.029 1.460 2.512
H -2.177 -0.512 -2.927
H -0.376 -0.812 1.060
H -2.562 1.737 -1.907
N 1.542 -0.426 1.783
H -0.063 1.330 -0.625
H -2.186 1.936 -0.182
C 0.658 -1.102 0.877
H 1.832 1.410 0.751
H -3.542 0.917 -0.678
H 2.967 -1.949 1.766
H -1.498 -1.790 -1.897
C -2.530 1.226 -0.933
H 0.757 -2.175 1.026
H 3.514 -0.412 2.445
C 1.448 1.018 1.704

Rotational constants (GHz): 2.557, 0.731, 0.645